Electron affinities of radicals (computed, gas phase, 298.15 K, machine-learned potential, ±0.5 kcal/mol)

| radical | anion | electron affinity (kcal/mol) |
| --- | --- | --- |
| N#C[C]1CCC(C(N)=O)CC1 | N#C[C-]1CCC(C(N)=O)CC1 | 34.9 |
| N#CC1CC[C](C(N)=O)CC1 | N#CC1CC[C-](C(N)=O)CC1 | 40.5 |
| N#CC1CCC(C([NH])=O)CC1 | N#CC1CCC(C([NH-])=O)CC1 | 74.6 |
| N#C[C]1CCC(C=O)CC1 | N#C[C-]1CCC(C=O)CC1 | 36.2 |
| N#CC1CC[C](C=O)CC1 | N#CC1CC[C-](C=O)CC1 | 46.9 |
| N#C[C]1CCC(Cl)CC1 | N#C[C-]1CCC(Cl)CC1 | 36.3 |
| N#C[C]1CCC(N)CC1 | N#C[C-]1CCC(N)CC1 | 31.3 |
| N#CC1CCC([NH])CC1 | N#CC1CCC([NH-])CC1 | 29.7 |
| N#C[C]1CCC(c2ccc(C(F)(F)F)cc2)CC1 | N#C[C-]1CCC(c2ccc(C(F)(F)F)cc2)CC1 | 36.4 |
| N#C[C]1CCC(c2ccc(F)cc2)CC1 | N#C[C-]1CCC(c2ccc(F)cc2)CC1 | 34.2 |
| N#C[C]1CCC(c2ccccc2)CC1 | N#C[C-]1CCC(c2ccccc2)CC1 | 32.3 |
| N#C[C]1CCCCC1 | N#C[C-]1CCCCC1 | 29.1 |